Conformers, calculated (isolated molecules, atoms numbered as in the SMILES, hydrogens last, ±0.4 kJ/mol)

O=C(/C=C/CCl)Cc1ccc([N+](=O)[O-])cc1

{"conformer": "1", "shape": "O1-C2-C3-C4 -1°; C3-C4-C5-Cl6 0°; O1-C2-C7-C8 108°; C2-C7-C8-C9 111°; C10-C11-N12-O13 -180°", "energy_above_the_lowest_kj_per_mol": 0.00}
{"conformer": "2", "shape": "O1-C2-C3-C4 0°; C3-C4-C5-Cl6 2°; O1-C2-C7-C8 -112°; C2-C7-C8-C9 64°; C10-C11-N12-O13 0°", "energy_above_the_lowest_kj_per_mol": 0.02}
{"conformer": "3", "shape": "O1-C2-C3-C4 -175°; C3-C4-C5-Cl6 121°; O1-C2-C7-C8 98°; C2-C7-C8-C9 128°; C10-C11-N12-O13 1°", "energy_above_the_lowest_kj_per_mol": 0.54}
{"conformer": "4", "shape": "O1-C2-C3-C4 179°; C3-C4-C5-Cl6 -121°; O1-C2-C7-C8 99°; C2-C7-C8-C9 125°; C10-C11-N12-O13 1°", "energy_above_the_lowest_kj_per_mol": 1.32}

CN(C)[C@@H]1CCN[C@@H]([C@@H](S[C@@H]2NCNCCC[C@@H]2F)S(N)(=O)=O)C1

{"conformer": "1", "shape": "C1-N2-C4-C5 76°; N7-C8-C9-S10 -63°; C8-C9-S10-C11 -94°; C9-S10-C11-N12 -52°; C8-C9-S20-N21 -69°; hydrogen bond N21-H···N7 2.22 Å", "energy_above_the_lowest_kj_per_mol": 0.00}
{"conformer": "2", "shape": "C1-N2-C4-C5 -161°; N7-C8-C9-S10 -163°; C8-C9-S10-C11 -126°; C9-S10-C11-N12 65°; C8-C9-S20-N21 -165°; N2 on C4 equatorial; C9 on C8 axial", "energy_above_the_lowest_kj_per_mol": 6.61}
{"conformer": "3", "shape": "C1-N2-C4-C5 -70°; N7-C8-C9-S10 66°; C8-C9-S10-C11 -116°; C9-S10-C11-N12 -74°; C8-C9-S20-N21 -84°", "energy_above_the_lowest_kj_per_mol": 6.85}
{"conformer": "4", "shape": "C1-N2-C4-C5 -176°; N7-C8-C9-S10 -58°; C8-C9-S10-C11 -76°; C9-S10-C11-N12 -140°; C8-C9-S20-N21 -65°; hydrogen bond N21-H···N7 2.18 Å", "energy_above_the_lowest_kj_per_mol": 15.33}
{"conformer": "5", "shape": "C1-N2-C4-C5 69°; N7-C8-C9-S10 88°; C8-C9-S10-C11 -71°; C9-S10-C11-N12 -54°; C8-C9-S20-N21 169°", "energy_above_the_lowest_kj_per_mol": 20.04}